**Isomers (calculated, isolated molecules, 298.15 K)**

C10H14O3 (±0.2 kcal/mol)

isomer: enthalpy above the lowest of these (kcal/mol)
C=C/C=C(/CC(C)=O)C(=O)CCO: 3.3
C=C/C=C(\CC(C)=O)C(=O)CCO: 0.0

C16H26N2 (±0.3 kcal/mol)

c1ncc(CC[C@H]2CC[C@@H]3CCCC[C@@H]3CC2)[nH]1: 0.7
c1ncc(CCC2CC[C@H]3CCCC[C@@H]3CC2)[nH]1: 0.0
c1ncc(CC[C@@H]2CC[C@@H]3CCCC[C@@H]3CC2)[nH]1: 2.8

C5H8N2O4 (±0.5 kcal/mol)

CC(=O)ONC(=O)N[C@H]1CO1: 81.2
CC(=O)CNC(=O)NC(=O)O: 0.0
COC(=O)NC(=O)N[C@H]1CO1: 38.8
O=C(O)CNC(=O)N[C@H]1CO1: 40.8
COC(=O)NC(=O)NC(C)=O: 1.0